Distorted molecules: calculated positions (Å) and forces (eV/Å, ±0.009); atoms in the order of the SMILES, hydrogens last

O=C1N[C@H](B(O)O)[C@H]1c1ccccc1

Energy above the relaxed shape: 8.617 eV

| atom | x (Å) | y (Å) | z (Å) | Fx (eV/Å) | Fy (eV/Å) | Fz (eV/Å) |
| --- | --- | --- | --- | --- | --- | --- |
| O1 | -2.998 | 0.000 | 0.849 | 0.589 | -0.080 | -0.380 |
| C2 | -2.049 | -0.578 | 0.384 | -0.771 | -0.499 | 0.547 |
| N3 | -2.037 | -1.723 | -0.492 | 4.354 | 2.847 | 5.356 |
| C4 | -0.607 | -1.585 | -0.738 | 0.645 | -5.318 | 8.198 |
| B5 | 0.268 | -3.053 | -0.242 | -4.892 | 9.911 | -4.181 |
| O6 | 1.442 | -2.978 | -0.562 | 9.964 | -0.855 | -2.684 |
| O7 | -0.148 | -4.006 | 0.363 | -10.534 | -6.851 | 5.132 |
| C8 | -0.482 | -0.495 | 0.659 | -2.213 | 0.701 | -7.313 |
| C9 | 0.268 | 0.806 | 0.352 | -10.937 | -3.226 | -4.362 |
| C10 | 1.189 | 1.254 | 1.035 | 10.134 | 3.454 | 3.032 |
| C11 | 1.839 | 2.552 | 0.615 | 1.225 | -1.146 | 3.886 |
| C12 | 1.226 | 3.507 | -0.174 | 1.167 | -3.551 | -0.402 |
| C13 | 0.070 | 2.959 | -0.967 | 7.403 | -11.607 | 10.170 |
| C14 | -0.492 | 1.673 | -0.504 | 0.691 | 3.667 | -4.002 |
| H15 | -2.689 | -1.841 | -1.123 | -4.012 | -0.634 | -4.074 |
| H16 | -0.313 | -1.146 | -1.542 | 1.769 | 2.858 | -5.004 |
| H17 | 1.868 | -3.865 | -0.455 | -0.030 | 1.334 | -0.007 |
| H18 | -1.336 | -3.804 | 0.369 | 4.966 | -1.016 | 0.274 |
| H19 | -0.369 | -0.921 | 1.547 | 1.293 | -2.020 | 3.640 |
| H20 | 1.785 | 0.450 | 1.550 | -0.403 | 1.498 | 0.283 |
| H21 | 2.847 | 2.791 | 1.240 | -2.478 | -0.397 | -1.713 |
| H22 | 1.973 | 4.312 | -0.273 | -1.507 | 0.420 | -0.824 |
| H23 | -0.302 | 3.666 | -1.296 | -7.723 | 10.937 | -7.120 |
| H24 | -1.417 | 1.455 | -1.144 | 1.299 | -0.428 | 1.551 |

CP(C)[C@H]1C(=O)OC[C@H]1CF

Energy above the relaxed shape: 0.374 eV

| atom | x (Å) | y (Å) | z (Å) | Fx (eV/Å) | Fy (eV/Å) | Fz (eV/Å) |
| --- | --- | --- | --- | --- | --- | --- |
| C1 | -1.639 | -0.825 | 0.972 | -0.013 | 0.018 | -0.021 |
| P2 | -0.422 | 0.503 | 1.336 | 0.090 | -0.004 | -0.057 |
| C3 | 0.410 | -0.245 | 2.786 | 4.019 | 0.015 | -4.670 |
| C4 | 0.902 | 0.190 | 0.043 | -0.018 | 0.013 | -0.002 |
| C5 | 1.093 | -1.287 | -0.218 | 0.026 | -0.039 | 0.046 |
| O6 | 1.589 | -2.108 | 0.501 | -0.022 | 0.041 | -0.051 |
| O7 | 0.566 | -1.614 | -1.423 | -0.002 | -0.017 | 0.005 |
| C8 | 0.022 | -0.459 | -2.075 | 0.024 | 0.015 | 0.014 |
| C9 | 0.624 | 0.749 | -1.357 | 0.006 | 0.011 | -0.027 |
| C10 | -0.259 | 1.970 | -1.429 | -0.005 | -0.007 | -0.014 |
| F11 | -0.395 | 2.331 | -2.765 | 0.006 | -0.007 | 0.007 |
| H12 | -1.181 | -1.811 | 0.890 | 0.007 | -0.020 | -0.003 |
| H13 | -2.356 | -0.841 | 1.792 | -0.014 | -0.003 | 0.007 |
| H14 | -2.192 | -0.603 | 0.059 | 0.007 | -0.006 | 0.022 |
| H15 | 1.259 | 0.371 | 3.076 | 0.069 | -0.001 | -0.084 |
| H16 | 0.751 | -1.259 | 2.587 | 0.074 | 0.015 | -0.087 |
| H17 | -0.214 | -0.249 | 3.513 | -4.223 | -0.023 | 4.900 |
| H18 | 1.813 | 0.596 | 0.480 | -0.003 | -0.002 | 0.009 |
| H19 | -1.064 | -0.483 | -1.979 | -0.014 | -0.002 | 0.002 |
| H20 | 0.288 | -0.514 | -3.125 | -0.002 | 0.004 | -0.008 |
| H21 | 1.578 | 0.998 | -1.828 | -0.013 | -0.006 | 0.002 |
| H22 | -1.257 | 1.774 | -1.039 | -0.014 | -0.001 | 0.004 |
| H23 | 0.168 | 2.815 | -0.893 | 0.013 | 0.007 | 0.008 |